Vibrations, computed (isolated molecules, harmonic):

N=C(O)CBr, C2H4BrNO:

Vibrational wavenumbers, cm⁻¹: 74, 208, 348, 478, 571, 596, 726, 865, 897, 920, 1096, 1178, 1227, 1273, 1425, 1473, 1748, 3106, 3169, 3519, 3776
Zero-point energy: 171.5 kJ/mol
Entropy at 298.15 K (vibrations below 60 cm^-1 counted as 60): 325.2 J/(mol K)
Rotational constants (GHz): 10.091, 1.518, 1.331

C#CC/C=C\C(=C)OC(C)=O, C9H10O2:

Vibrational wavenumbers, cm⁻¹: 27, 46, 57, 74, 89, 135, 191, 208, 274, 333, 371, 414, 454, 473, 570, 603, 645, 647, 652, 660, 750, 784, 879, 909, 917, 928, 970, 984, 994, 1043, 1060, 1071, 1215, 1226, 1269, 1273, 1330, 1409, 1416, 1447, 1478, 1481, 1488, 1695, 1711, 1812, 2172, 3053, 3067, 3103, 3143, 3157, 3166, 3180, 3184, 3268, 3464
Zero-point energy: 433.2 kJ/mol
Entropy at 298.15 K (vibrations below 60 cm^-1 counted as 60): 460.7 J/(mol K)
Rotational constants (GHz): 2.654, 0.563, 0.534

C1CC[C@]2(O[C@H]3CCN[C@H]4NCC[C@]45NCC[C@H]35)CCN[C@H]2C1, C18H32N4O:

Vibrational wavenumbers, cm⁻¹: 31, 42, 69, 77, 103, 119, 140, 169, 176, 189, 207, 229, 244, 264, 277, 300, 311, 317, 332, 365, 374, 428, 429, 444, 483, 486, 512, 516, 540, 590, 614, 621, 625, 628, 648, 692, 749, 774, 784, 810, 818, 829, 855, 858, 861, 874, 892, 898, 907, 921, 926, 941, 949, 954, 960, 965, 972, 986, 1007, 1009, 1015, 1044, 1052, 1056, 1077, 1077, 1093, 1101, 1105, 1110, 1116, 1137, 1141, 1155, 1158, 1173, 1174, 1186, 1186, 1221, 1226, 1230, 1235, 1241, 1252, 1258, 1274, 1282, 1291, 1295, 1301, 1305, 1314, 1317, 1322, 1334, 1341, 1345, 1348, 1350, 1363, 1366, 1371, 1374, 1377, 1383, 1388, 1402, 1409, 1412, 1437, 1449, 1461, 1476, 1484, 1489, 1492, 1492, 1496, 1498, 1499, 1505, 1509, 1516, 1517, 1521, 1527, 2987, 3011, 3012, 3013, 3016, 3019, 3026, 3041, 3041, 3043, 3045, 3048, 3049, 3050, 3052, 3065, 3067, 3076, 3084, 3090, 3091, 3094, 3096, 3103, 3107, 3116, 3120, 3125, 3452, 3514, 3554, 3563
Zero-point energy: 1323.7 kJ/mol
Entropy at 298.15 K (vibrations below 60 cm^-1 counted as 60): 592.7 J/(mol K)
Rotational constants (GHz): 0.465, 0.184, 0.177

C1CC[C@]2(O[C@H]3CCN[C@@H]4NCC[C@@]45NCC[C@H]35)CCN[C@H]2C1, C18H32N4O:

Vibrational wavenumbers, cm⁻¹: 28, 41, 76, 88, 110, 116, 148, 157, 167, 180, 206, 228, 231, 244, 293, 312, 316, 326, 334, 360, 377, 399, 435, 451, 472, 488, 508, 519, 524, 575, 604, 616, 627, 677, 704, 708, 727, 757, 772, 788, 792, 816, 823, 846, 856, 859, 865, 885, 898, 921, 934, 942, 949, 956, 961, 965, 969, 979, 1007, 1012, 1032, 1057, 1061, 1072, 1077, 1080, 1095, 1101, 1107, 1110, 1120, 1135, 1140, 1148, 1158, 1172, 1180, 1185, 1186, 1195, 1217, 1225, 1241, 1247, 1258, 1261, 1274, 1280, 1289, 1292, 1296, 1307, 1316, 1319, 1328, 1336, 1341, 1345, 1350, 1357, 1363, 1371, 1372, 1375, 1378, 1380, 1388, 1401, 1411, 1418, 1423, 1459, 1469, 1478, 1480, 1481, 1487, 1491, 1495, 1497, 1500, 1501, 1505, 1509, 1512, 1520, 1526, 2976, 2991, 3000, 3017, 3027, 3028, 3033, 3037, 3038, 3041, 3043, 3050, 3052, 3057, 3064, 3066, 3077, 3080, 3086, 3088, 3090, 3094, 3098, 3098, 3104, 3118, 3120, 3122, 3503, 3512, 3523, 3560
Zero-point energy: 1323.1 kJ/mol
Entropy at 298.15 K (vibrations below 60 cm^-1 counted as 60): 592.5 J/(mol K)
Rotational constants (GHz): 0.497, 0.176, 0.163

CSCC[C@H](CF)OC(C)=O, C7H13FO2S:

Vibrational wavenumbers, cm⁻¹: 37, 55, 65, 80, 84, 110, 114, 174, 189, 196, 246, 295, 316, 391, 426, 477, 604, 635, 671, 695, 747, 783, 868, 922, 945, 973, 982, 1006, 1017, 1049, 1073, 1088, 1120, 1147, 1211, 1244, 1282, 1287, 1315, 1346, 1364, 1396, 1416, 1417, 1428, 1466, 1480, 1480, 1480, 1488, 1497, 1513, 1793, 3045, 3049, 3063, 3066, 3067, 3086, 3103, 3118, 3135, 3135, 3142, 3145, 3182
Zero-point energy: 519.3 kJ/mol
Entropy at 298.15 K (vibrations below 60 cm^-1 counted as 60): 491.1 J/(mol K)
Rotational constants (GHz): 1.068, 0.693, 0.497

COc1cnnc2c(C(C)C)cccc12, C12H14N2O:

Vibrational wavenumbers, cm⁻¹: 49, 67, 107, 150, 160, 182, 225, 228, 247, 280, 282, 298, 343, 349, 411, 476, 481, 519, 555, 560, 597, 631, 672, 709, 786, 805, 841, 850, 883, 902, 925, 933, 938, 978, 998, 1060, 1068, 1100, 1126, 1149, 1171, 1183, 1188, 1202, 1226, 1232, 1278, 1303, 1336, 1342, 1362, 1397, 1414, 1418, 1453, 1463, 1483, 1494, 1499, 1508, 1514, 1516, 1519, 1548, 1596, 1627, 1658, 3029, 3032, 3034, 3070, 3101, 3108, 3108, 3116, 3130, 3168, 3187, 3204, 3220, 3224
Zero-point energy: 631.6 kJ/mol
Entropy at 298.15 K (vibrations below 60 cm^-1 counted as 60): 475.8 J/(mol K)
Rotational constants (GHz): 1.262, 0.409, 0.325